## Heats of reaction, computed (gas phase, 298.15 K, ±2 kJ/mol)

reaction	type	heat of reaction (kJ/mol)	Gibbs energy of reaction (kJ/mol)
C=CCOCSC + OO ⇌ C=CCOCS(C)=O + O	oxidation of the sulfur atom with hydrogen peroxide	-205.8	-199.6